## Calculated conformers (isolated molecules, atoms numbered as in the SMILES, hydrogens last, machine-learned potential, ±0.1 kcal/mol)

### C#CCCC(=O)CCC(=O)O

conformer: shape | ΔE (kcal/mol)
1: C2-C3-C4-C5 -180°; C3-C4-C5-O6 5°; C4-C5-C7-C8 -151°; C5-C7-C8-C9 66°; C7-C8-C9-O10 2° | 0.00
2: C2-C3-C4-C5 178°; C3-C4-C5-O6 89°; C4-C5-C7-C8 158°; C5-C7-C8-C9 -66°; C7-C8-C9-O10 -7° | 1.07
3: C2-C3-C4-C5 -179°; C3-C4-C5-O6 8°; C4-C5-C7-C8 -172°; C5-C7-C8-C9 -174°; C7-C8-C9-O10 6° | 1.28
4: C2-C3-C4-C5 -58°; C3-C4-C5-O6 139°; C4-C5-C7-C8 -160°; C5-C7-C8-C9 67°; C7-C8-C9-O10 8° | 1.36

### C#CCCC(=O)CCCO

1: C2-C3-C4-C5 180°; C3-C4-C5-O6 -4°; C4-C5-C7-C8 -96°; C5-C7-C8-C9 -51°; C7-C8-C9-O10 -49°; hydrogen bond O10-H···O6 2.13 Å | 0.00
2: C2-C3-C4-C5 180°; C3-C4-C5-O6 -6°; C4-C5-C7-C8 169°; C5-C7-C8-C9 -70°; C7-C8-C9-O10 -60° | 0.32
3: C2-C3-C4-C5 177°; C3-C4-C5-O6 -9°; C4-C5-C7-C8 -88°; C5-C7-C8-C9 -69°; C7-C8-C9-O10 71°; hydrogen bond O10-H···O6 2.08 Å | 0.66
4: C2-C3-C4-C5 64°; C3-C4-C5-O6 61°; C4-C5-C7-C8 -178°; C5-C7-C8-C9 -64°; C7-C8-C9-O10 92°; hydrogen bond O10-H···O6 1.90 Å | 0.81
5: C2-C3-C4-C5 -65°; C3-C4-C5-O6 -67°; C4-C5-C7-C8 -173°; C5-C7-C8-C9 -68°; C7-C8-C9-O10 87°; hydrogen bond O10-H···O6 1.88 Å | 0.89

### C#CCCC(=O)CCc1ccccc1

1: C2-C3-C4-C5 179°; C3-C4-C5-O6 -6°; C4-C5-C7-C8 -109°; C5-C7-C8-C9 59°; C7-C8-C9-C10 -95° | 0.00
2: C2-C3-C4-C5 -58°; C3-C4-C5-O6 -67°; C4-C5-C7-C8 -163°; C5-C7-C8-C9 77°; C7-C8-C9-C10 -92° | 0.46
3: C2-C3-C4-C5 -74°; C3-C4-C5-O6 -3°; C4-C5-C7-C8 -115°; C5-C7-C8-C9 66°; C7-C8-C9-C10 -91° | 1.01
4: C2-C3-C4-C5 -64°; C3-C4-C5-O6 -66°; C4-C5-C7-C8 -178°; C5-C7-C8-C9 178°; C7-C8-C9-C10 -88° | 1.35
5: C2-C3-C4-C5 -66°; C3-C4-C5-O6 -51°; C4-C5-C7-C8 178°; C5-C7-C8-C9 179°; C7-C8-C9-C10 -83° | 1.38